## Bonds broken and formed (calculated, gas phase, 298.15 K, bond dissociation enthalpies in kJ/mol, ±1.9 kJ/mol)

c1n[nH]c2c1CC2 + hydrogen chloride, Cl → ClC1Cc2[nH]ncc21 + hydrogen, [H][H]; broken C-H in c1n[nH]c2c1CC2 403.3, Cl-H in hydrogen chloride, Cl 431.1; formed C-Cl in ClC1Cc2[nH]ncc21 339.2, H-H in hydrogen, [H][H] 435.4; ΔH 834.4 - 774.6 = 59.8 kJ/mol